Computed proton affinities (gas phase, 298.15 K, machine-learned potential, ±0.7 kcal/mol):

**CCOC1(Br)CCC(S(=O)(=O)c2ncccc2OC)N1**

ion formed	atom	proton affinity (kcal/mol)
CCOC1(Br)CCC(S(=O)(=O)c2[nH+]cccc2OC)N1	N	227.2
CCOC1(Br)CCC(S(=O)(=O)c2ncccc2OC)[NH2+]1	N	223.6
CC[OH+]C1(Br)CCC(S(=O)(=O)c2ncccc2OC)N1	O	215.2
CCOC1(Br)CCC(S(=O)(=[OH+])c2ncccc2OC)N1	O	214.1

**CCOC1(C(=O)NC2CCCCC2)CCCNC1**

ion formed	atom	proton affinity (kcal/mol)
CCOC1(C(=O)NC2CCCCC2)CCC[NH2+]C1	N	242.6

**CCOC1(C(C)=O)CCCCCC1Nc1ccccn1**

ion formed	atom	proton affinity (kcal/mol)
CCOC1(C(C)=O)CCCCCC1Nc1cccc[nH+]1	N	238.6
CCOC1(C(C)=O)CCCCCC1[NH2+]c1ccccn1	N	229.4

**CCOC1(C(F)F)CCC2(S(N)(=O)=O)CCNC12**

ion formed	atom	proton affinity (kcal/mol)
CCOC1(C(F)F)CCC2(S(N)(=O)=O)CC[NH2+]C12	N	234.3